**Computed vibrations (gas phase, harmonic)**

CP(C)[C@H]1CSC[C@@H]2CCN[C@]21SCc1cccc(F)c1, C16H23FNPS2

Vibrational wavenumbers, cm⁻¹: 22, 38, 49, 63, 72, 96, 107, 126, 155, 174, 195, 205, 215, 236, 246, 248, 269, 278, 291, 300, 312, 321, 365, 368, 410, 440, 450, 466, 505, 521, 532, 608, 617, 643, 647, 671, 695, 698, 719, 730, 744, 760, 771, 799, 804, 824, 837, 849, 873, 876, 892, 904, 914, 920, 951, 955, 962, 964, 990, 1014, 1019, 1052, 1068, 1082, 1096, 1123, 1149, 1160, 1164, 1174, 1180, 1190, 1199, 1215, 1243, 1257, 1260, 1267, 1285, 1293, 1304, 1307, 1318, 1320, 1330, 1340, 1361, 1364, 1400, 1444, 1462, 1465, 1467, 1475, 1475, 1478, 1485, 1491, 1501, 1524, 1526, 1638, 1658, 3008, 3016, 3017, 3027, 3048, 3049, 3056, 3063, 3064, 3088, 3099, 3101, 3102, 3109, 3117, 3120, 3126, 3141, 3181, 3199, 3201, 3220, 3550
Zero-point energy: 228.8 kcal/mol
Entropy at 298.15 K (vibrations below 60 cm^-1 counted as 60): 627.3 J/(mol K)
Rotational constants (GHz): 0.406, 0.184, 0.158

COC(=O)c1c(CS[C@H]2COCSC2)cnn1CCO, C12H18N2O4S2

Vibrational wavenumbers, cm⁻¹: 12, 38, 40, 61, 69, 73, 95, 119, 124, 153, 164, 166, 195, 201, 215, 261, 283, 292, 317, 328, 354, 364, 377, 391, 420, 438, 472, 517, 530, 552, 622, 673, 686, 715, 731, 753, 785, 799, 824, 833, 855, 875, 892, 898, 910, 942, 964, 975, 999, 1049, 1079, 1085, 1100, 1105, 1129, 1135, 1168, 1185, 1189, 1198, 1218, 1228, 1242, 1268, 1271, 1286, 1292, 1321, 1328, 1340, 1342, 1362, 1374, 1386, 1399, 1408, 1436, 1453, 1471, 1474, 1478, 1480, 1487, 1496, 1501, 1507, 1510, 1518, 1582, 1778, 2998, 3015, 3032, 3041, 3067, 3071, 3089, 3090, 3094, 3122, 3136, 3139, 3151, 3164, 3182, 3182, 3239, 3775
Zero-point energy: 192.4 kcal/mol
Entropy at 298.15 K (vibrations below 60 cm^-1 counted as 60): 618.6 J/(mol K)
Rotational constants (GHz): 0.393, 0.232, 0.188

O=C(OCNc1ccc2ccncc2c1)c1ccncn1, C15H12N4O2

Vibrational wavenumbers, cm⁻¹: 16, 24, 30, 56, 89, 112, 136, 176, 185, 211, 256, 302, 341, 367, 372, 405, 431, 450, 466, 476, 489, 514, 545, 582, 611, 659, 662, 674, 719, 731, 739, 783, 800, 810, 817, 852, 854, 869, 886, 913, 922, 948, 973, 974, 986, 987, 1007, 1024, 1056, 1085, 1098, 1145, 1162, 1174, 1177, 1183, 1211, 1237, 1256, 1284, 1297, 1324, 1329, 1344, 1372, 1394, 1419, 1435, 1441, 1460, 1483, 1501, 1505, 1525, 1562, 1606, 1621, 1624, 1638, 1683, 1765, 3108, 3146, 3173, 3173, 3180, 3185, 3192, 3196, 3198, 3198, 3232, 3614
Zero-point energy: 159.0 kcal/mol
Entropy at 298.15 K (vibrations below 60 cm^-1 counted as 60): 544.3 J/(mol K)
Rotational constants (GHz): 0.527, 0.165, 0.141

N[C@H](C(=O)NCC1CC1)c1ccccc1, C12H16N2O

Vibrational wavenumbers, cm⁻¹: 21, 30, 35, 58, 85, 100, 202, 220, 239, 263, 271, 304, 368, 384, 410, 469, 485, 528, 594, 609, 626, 670, 708, 738, 774, 781, 814, 841, 847, 861, 863, 927, 940, 943, 969, 992, 1007, 1018, 1034, 1049, 1050, 1076, 1087, 1107, 1115, 1147, 1165, 1176, 1200, 1202, 1204, 1224, 1228, 1278, 1314, 1326, 1344, 1355, 1377, 1386, 1433, 1472, 1479, 1488, 1520, 1531, 1560, 1633, 1651, 1657, 1742, 3036, 3053, 3110, 3138, 3145, 3178, 3179, 3185, 3194, 3200, 3208, 3226, 3240, 3500, 3586, 3612
Zero-point energy: 166.4 kcal/mol
Entropy at 298.15 K (vibrations below 60 cm^-1 counted as 60): 503.2 J/(mol K)
Rotational constants (GHz): 1.467, 0.271, 0.264